Enthalpies of isomers of C9H12N2 (computed, isolated molecules, 298.15 K, ±0.5 kcal/mol)

isomer,relative enthalpy (kcal/mol)
CC/C(=N\C)c1ccncc1,21.6
NC/N=C/Cc1ccccc1,19.6
Cc1ccc(/C=N/CN)cc1,14.5
N=C(N)CCc1ccccc1,2.2
Cc1ccc(CC(=N)N)cc1,0.0